Reaction energies (computed, isolated molecules, 298.15 K, ±2 kJ/mol)

reaction,type,ΔH (kJ/mol),ΔG (kJ/mol)
O=[N+]([O-])CN=CCc1ccccc1 + [H][H] ⇌ O=[N+]([O-])CNCCc1ccccc1,hydrogenation of the C=N bond,-112.6,-74.3
OCC=NCC1CC1 + C ⇌ C=NCC1CC1 + CCO,exchange of groups with methane,41.3,32.4
OCC=NCF + C ⇌ CC=NCF + CO,exchange of groups with methane,27.1,17.5
OCCC=NCBr + Cl ⇌ OCCC=NCCl + Br,exchange of bromine for chlorine,8.8,8.4
OCCC=NCF ⇌ O=CCC=NCF + [H][H],loss of hydrogen from the alcohol,86.1,46.3
OCCC=NCS + ClCl ⇌ OCC(Cl)C=NCS + Cl,chlorination of a saturated carbon,-114.4,-111.9
OCCN=CCBr ⇌ O=CCN=CCBr + [H][H],loss of hydrogen from the alcohol,84.5,45.6
OCCN=CCF + C ⇌ CCN=CCF + CO,exchange of groups with methane,27.7,18.2